Computed deprotonation enthalpies (gas phase, 298.15 K, ±0.5 kcal/mol)

CC(CO)OS(C)(=O)=O

ion formed: atom; deprotonation enthalpy (kcal/mol)
- CC(C[O-])OS(C)(=O)=O: O; 356.9
- [CH2-]S(=O)(=O)OC(C)CO: C; 357.7

CC(Cl)OS(C)(=O)=O

- [CH2-]S(=O)(=O)OC(C)Cl: C; 356.3

CC(N)OS(C)(=O)=O

- [CH2-]S(=O)(=O)OC(C)N: C; 361.6

CCCCOS(C)(=O)=O

- [CH2-]S(=O)(=O)OCCCC: C; 362.9

COC(C)OS(C)(=O)=O

- [CH2-]S(=O)(=O)OC(C)OC: C; 360.0

CS(=O)(=O)OCCBr

- [CH2-]S(=O)(=O)OCCBr: C; 356.0